Computed electron affinities of radicals (isolated molecules, 298.15 K, ±0.5 kcal/mol)

{"radical": "CC(C)C=CC[NH]", "anion": "CC(C)C=CC[NH-]", "electron_affinity_kcal_per_mol": 19.9}
{"radical": "CN1CCOC([S])C1", "anion": "CN1CCOC([S-])C1", "electron_affinity_kcal_per_mol": 52.1}
{"radical": "O=C1C=CC=C[C]1CF", "anion": "O=c1cccc[c-]1CF", "electron_affinity_kcal_per_mol": 57.1}